**Electron affinities of radicals (computed, isolated molecules, 298.15 K, ±0.02 eV)**

radical,anion,electron affinity (eV)
N#C[CH]CCCC(=O)O,N#C[CH-]CCCC(=O)O,1.985
N#CCCC[CH]C(=O)O,N#CCCC[CH-]C(=O)O,2.229
N#CCCCCC([O])=O,N#CCCCCC(=O)[O-],3.775
COC[CH]C(=O)F,COC[CH-]C(=O)F,2.372
[C]#CC1COC(OC)C1,[C-]#CC1COC(OC)C1,3.103